# Calculated geometry and vibrations of O=C1C[C@@H](C(F)(F)F)CO1, C5H5F3O2 (gas phase, Å, at the energy minimum)

15
O=C1C[C@@H](C(F)(F)F)CO1
O -1.92 -2.27 -1.07
C -1.08 -0.04 -0.58
F 1.87 1.74 0.79
C 0.58 1.57 0.49
H -1.73 0.28 0.24
H 0.94 0.40 -1.21
C 0.38 0.29 -0.28
H -1.46 0.37 -1.51
H 0.67 -0.84 1.55
F 0.18 2.63 -0.22
C -1.09 -1.55 -0.61
F -0.10 1.58 1.64
C 0.84 -0.95 0.48
O 0.04 -2.02 -0.02
H 1.88 -1.19 0.30

Frequencies (harmonic, cm-1): 66, 80, 150, 181, 262, 329, 383, 485, 511, 551, 590, 626, 688, 713, 842, 867, 928, 976, 1069, 1087, 1121, 1166, 1194, 1211, 1223, 1271, 1294, 1306, 1343, 1401, 1441, 1480, 1535, 1865, 3073, 3077, 3097, 3154, 3164
Zero-point energy: 273.9 kJ/mol
Entropy at 298.15 K (vibrations below 60 cm^-1 counted as 60): 385.5 J/(mol K)
Rotational constants (GHz): 2.986, 0.829, 0.743